Tautomeric equilibria, calculated (isolated molecules, 298.15 K, ±0.02 eV)

| tautomer A | tautomer B | ΔH (A to B) (eV) | ΔG (A to B) (eV) | B at equilibrium (%) |
| --- | --- | --- | --- | --- |
| CC(C)CN(C)C(O)=Cc1ccccc1 | CC(C)CN(C)C(=O)Cc1ccccc1 | -0.920 | -0.921 | >99 |
| CC=C(O)N(C)CC#N | CCC(=O)N(C)CC#N | -0.973 | -0.977 | >99 |